Conformers, calculated (isolated molecules, atoms numbered as in the SMILES, hydrogens last, machine-learned potential, ±0.4 kJ/mol):

Cc1cccc(NN)c1:

conformer: shape, energy above the lowest (kJ/mol)
- 1: C5-C6-N7-N8 -25°; C6-N7-N8-H17 84°, 0.00
- 2: C5-C6-N7-N8 157°; C6-N7-N8-H17 84°, 0.09
- 3: C5-C6-N7-N8 -159°; C6-N7-N8-H17 -150°, 5.10
- 4: C5-C6-N7-N8 -160°; C6-N7-N8-H17 -150°, 5.14
- 5: C5-C6-N7-N8 -23°; C6-N7-N8-H17 -91°, 5.37

Cc1cccc(Nc2ccco2)c1:

- 1: C5-C6-N7-C8 155°; C6-N7-C8-C9 -10°, 0.00
- 2: C5-C6-N7-C8 -24°; C6-N7-C8-C9 -12°, 0.13
- 3: C5-C6-N7-C8 -166°; C6-N7-C8-C9 107°, 1.55
- 4: C5-C6-N7-C8 13°; C6-N7-C8-C9 108°, 1.89

Cc1cccc(O)c1B(O)O:

- 1: C5-C6-O7-H18 0°; C6-C8-B9-O10 180°; C8-B9-O10-H19 -180°; C8-B9-O11-H20 0°, 0.00
- 2: C5-C6-O7-H18 180°; C6-C8-B9-O10 -180°; C8-B9-O10-H19 -180°; C8-B9-O11-H20 180°; hydrogen bond O7-H···O11 1.76 Å, 10.74

Cc1cccc(O)c1[C@H](O)[C@]1(CN)CC[C@H]2CSC[C@H]2C1:

- 1: C5-C6-O7-H28 162°; C6-C8-C9-O10 43°; C8-C9-O10-H30 164°; C8-C9-C11-C12 163°; C9-C11-C12-N13 44°; C9 on C11 equatorial; C12 on C11 axial; C17 on C16 equatorial; C19 on C20 axial; hydrogen bond O7-H···O10 1.78 Å; hydrogen bond O10-H···N13 2.10 Å, 0.00
- 2: C5-C6-O7-H28 166°; C6-C8-C9-O10 38°; C8-C9-O10-H30 66°; C8-C9-C11-C12 62°; C9-C11-C12-N13 83°; C9 on C11 equatorial; C12 on C11 axial; C17 on C16 equatorial; C19 on C20 axial; hydrogen bond O7-H···O10 1.81 Å; hydrogen bond N13-H···O10 2.28 Å, 9.90
- 3: C5-C6-O7-H28 169°; C6-C8-C9-O10 41°; C8-C9-O10-H30 59°; C8-C9-C11-C12 -179°; C9-C11-C12-N13 -84°; C9 on C11 equatorial; C12 on C11 axial; C17 on C16 equatorial; C19 on C20 axial; hydrogen bond O7-H···O10 1.86 Å; hydrogen bond N13-H···O10 2.19 Å, 12.91
- 4: C5-C6-O7-H28 164°; C6-C8-C9-O10 -143°; C8-C9-O10-H30 61°; C8-C9-C11-C12 -133°; C9-C11-C12-N13 67°; hydrogen bond O7-H···N13 1.90 Å, 14.06
- 5: C5-C6-O7-H28 5°; C6-C8-C9-O10 50°; C8-C9-O10-H30 -49°; C8-C9-C11-C12 -52°; C9-C11-C12-N13 82°; C9 on C11 equatorial; C12 on C11 axial; C17 on C16 equatorial; C19 on C20 axial, 21.42

Cc1cccc(O)c1[C@H](O)[C@]1(CN)CC[C@@H]2CSC[C@H]2C1:

- 1: C5-C6-O7-H28 156°; C6-C8-C9-O10 40°; C8-C9-O10-H30 -111°; C8-C9-C11-C12 61°; C9-C11-C12-N13 67°; C9 on C11 axial; C12 on C11 equatorial; C17 on C16 equatorial; C19 on C20 equatorial; hydrogen bond O7-H···O10 1.80 Å; hydrogen bond O10-H···N13 1.89 Å, 0.00
- 2: C5-C6-O7-H28 166°; C6-C8-C9-O10 39°; C8-C9-O10-H30 59°; C8-C9-C11-C12 -178°; C9-C11-C12-N13 177°; C9 on C11 axial; C12 on C11 equatorial; C17 on C16 equatorial; C19 on C20 equatorial; hydrogen bond O7-H···O10 1.80 Å, 10.87
- 3: C5-C6-O7-H28 -5°; C6-C8-C9-O10 48°; C8-C9-O10-H30 -47°; C8-C9-C11-C12 49°; C9-C11-C12-N13 78°; C9 on C11 axial; C12 on C11 equatorial; C17 on C16 equatorial; C19 on C20 equatorial, 22.94
- 4: C5-C6-O7-H28 166°; C6-C8-C9-O10 42°; C8-C9-O10-H30 60°; C8-C9-C11-C12 -171°; C9-C11-C12-N13 -76°; hydrogen bond O7-H···O10 1.86 Å; hydrogen bond N13-H···O10 2.18 Å, 26.37
- 5: C5-C6-O7-H28 -160°; C6-C8-C9-O10 -140°; C8-C9-O10-H30 -94°; C8-C9-C11-C12 65°; C9-C11-C12-N13 68°; C9 on C11 axial; C12 on C11 equatorial; C17 on C16 equatorial; C19 on C20 equatorial; hydrogen bond O10-H···N13 1.94 Å, 26.85

Cc1cccc(O)c1[C@H](O)[C@]1(CN)CC[C@@H]2CSC[C@@H]2C1:

- 1: C5-C6-O7-H28 164°; C6-C8-C9-O10 38°; C8-C9-O10-H30 66°; C8-C9-C11-C12 66°; C9-C11-C12-N13 -78°; C9 on C11 equatorial; C12 on C11 axial; C17 on C16 axial; C19 on C20 equatorial; hydrogen bond O7-H···O10 1.79 Å, 0.00
- 2: C5-C6-O7-H28 6°; C6-C8-C9-O10 45°; C8-C9-O10-H30 -48°; C8-C9-C11-C12 -171°; C9-C11-C12-N13 67°; C9 on C11 equatorial; C12 on C11 axial; C17 on C16 axial; C19 on C20 equatorial, 4.23
- 3: C5-C6-O7-H28 4°; C6-C8-C9-O10 46°; C8-C9-O10-H30 -48°; C8-C9-C11-C12 -62°; C9-C11-C12-N13 -70°; C9 on C11 equatorial; C12 on C11 axial; C17 on C16 axial; C19 on C20 equatorial, 6.88
- 4: C5-C6-O7-H28 -2°; C6-C8-C9-O10 -144°; C8-C9-O10-H30 74°; C8-C9-C11-C12 -176°; C9-C11-C12-N13 62°; C9 on C11 equatorial; C12 on C11 axial; C17 on C16 axial; C19 on C20 equatorial, 13.18
- 5: C5-C6-O7-H28 2°; C6-C8-C9-O10 -138°; C8-C9-O10-H30 55°; C8-C9-C11-C12 -60°; C9-C11-C12-N13 -70°; C9 on C11 equatorial; C12 on C11 axial; C17 on C16 axial; C19 on C20 equatorial, 13.25